Geometry (calculated, isolated molecules, Å, at the energy minimum)

20
C8H10O2
H -0.33 2.10 1.34
C -2.49 0.55 -0.87
C -1.37 0.99 -0.82
H 0.10 2.40 -1.34
C 1.02 0.42 -1.18
C 0.31 -1.68 0.06
O 0.82 0.42 1.18
C 1.17 -0.42 0.09
H 0.70 -0.18 -2.03
H 2.20 -0.76 0.22
C 0.01 1.49 -0.75
H 0.07 -1.99 2.16
H -1.03 -2.94 1.12
C 0.45 1.71 0.70
O 0.38 -2.41 -0.90
H 1.97 0.90 -1.43
H 1.32 2.38 0.72
H -1.27 -1.18 1.39
C -0.54 -1.98 1.26
H -3.48 0.17 -0.92

Structure: C#C[C@H]1CO[C@@H](C(C)=O)C1